Distorted molecules: calculated positions (Å), relaxed positions (Å), forces (eV/Å, ±0.009) and work on the way back, half of force times distance (eV); atoms in the order of the SMILES, hydrogens last

# C(=N/CCc1ccccc1)/c1ccco1

| atom | x (Å) | y (Å) | z (Å) | x0 (Å) | y0 (Å) | z0 (Å) | Fx (eV/Å) | Fy (eV/Å) | Fz (eV/Å) | work (eV) |
| --- | --- | --- | --- | --- | --- | --- | --- | --- | --- | --- |
| C1 | 0.81 | 2.94 | -0.55 | 0.77 | 2.95 | -0.53 | -0.82 | -2.43 | 2.06 | 0.02 |
| N2 | 0.67 | 2.32 | 0.60 | 0.63 | 2.31 | 0.57 | 0.37 | 1.41 | -1.84 | 0.01 |
| C3 | 0.27 | 0.91 | 0.57 | 0.25 | 0.91 | 0.52 | 1.21 | 2.42 | -5.00 | 0.11 |
| C4 | 0.17 | 0.41 | 1.83 | 0.15 | 0.34 | 1.93 | -3.04 | -3.92 | 7.71 | 0.55 |
| C5 | -0.30 | -1.14 | 1.90 | -0.24 | -1.11 | 1.91 | 6.09 | 3.74 | -0.19 | 0.24 |
| C6 | -1.56 | -1.47 | 1.92 | -1.58 | -1.49 | 1.90 | -6.51 | -0.07 | -0.34 | 0.07 |
| C7 | -1.97 | -2.80 | 1.80 | -1.95 | -2.83 | 1.83 | -0.08 | -2.07 | 0.42 | 0.04 |
| C8 | -0.96 | -3.82 | 1.75 | -0.96 | -3.81 | 1.75 | -1.24 | -1.61 | -0.28 | -0.01 |
| C9 | 0.41 | -3.49 | 1.79 | 0.38 | -3.45 | 1.76 | -5.26 | 6.38 | 0.55 | 0.20 |
| C10 | 0.73 | -2.07 | 1.90 | 0.73 | -2.10 | 1.84 | -2.28 | -3.84 | -0.74 | 0.08 |
| C11 | 0.62 | 2.50 | -1.88 | 0.61 | 2.48 | -1.90 | -1.43 | -4.57 | -1.48 | 0.07 |
| C12 | 0.21 | 1.28 | -2.57 | 0.27 | 1.31 | -2.53 | 1.17 | 2.08 | 2.95 | 0.13 |
| C13 | 0.29 | 1.61 | -3.95 | 0.31 | 1.58 | -3.93 | -2.76 | -9.64 | 0.95 | 0.13 |
| C14 | 0.61 | 2.79 | -3.97 | 0.66 | 2.89 | -4.05 | 3.75 | 11.50 | -6.17 | 0.92 |
| O15 | 0.87 | 3.40 | -2.83 | 0.84 | 3.45 | -2.84 | -0.04 | 1.05 | 0.29 | 0.03 |
| H16 | 1.02 | 3.95 | -0.59 | 1.05 | 3.99 | -0.46 | 0.71 | 2.15 | 0.79 | 0.11 |
| H17 | -0.64 | 0.85 | 0.00 | -0.71 | 0.79 | 0.00 | -0.92 | -0.14 | -0.25 | 0.04 |
| H18 | 0.98 | 0.35 | -0.03 | 1.00 | 0.33 | -0.05 | 0.32 | -0.13 | -0.07 | 0.01 |
| H19 | -0.63 | 0.90 | 2.51 | -0.59 | 0.93 | 2.48 | 0.93 | -0.17 | -1.34 | 0.04 |
| H20 | 1.03 | 0.49 | 2.49 | 1.10 | 0.47 | 2.43 | 0.43 | 0.06 | -0.55 | 0.03 |
| H21 | -2.41 | -0.68 | 1.94 | -2.35 | -0.73 | 1.97 | 1.73 | -1.22 | -0.02 | 0.08 |
| H22 | -3.05 | -3.13 | 1.81 | -2.99 | -3.11 | 1.83 | 1.60 | 0.76 | -0.09 | 0.05 |
| H23 | -1.34 | -4.95 | 1.66 | -1.24 | -4.86 | 1.70 | 1.06 | 2.71 | 0.25 | 0.18 |
| H24 | 1.08 | -4.19 | 1.75 | 1.15 | -4.21 | 1.71 | 4.20 | -4.05 | -0.21 | 0.19 |
| H25 | 1.74 | -1.86 | 1.81 | 1.78 | -1.82 | 1.85 | 1.69 | 0.98 | 0.11 | 0.06 |
| H26 | 0.00 | 0.38 | -2.01 | 0.03 | 0.37 | -2.06 | -0.12 | -0.09 | -0.55 | 0.01 |
| H27 | 0.14 | 0.90 | -4.77 | 0.11 | 0.90 | -4.73 | -0.07 | 0.56 | 0.22 | 0.01 |
| H28 | 0.84 | 3.48 | -4.95 | 0.81 | 3.53 | -4.90 | -0.70 | -1.84 | 2.81 | 0.03 |

Sum of the work: 3.41 eV. Energy above the relaxed shape: 3.39 eV

# CC(=O)ON[C@H](S)C(=O)O

| atom | x (Å) | y (Å) | z (Å) | x0 (Å) | y0 (Å) | z0 (Å) | Fx (eV/Å) | Fy (eV/Å) | Fz (eV/Å) | work (eV) |
| --- | --- | --- | --- | --- | --- | --- | --- | --- | --- | --- |
| C1 | -1.31 | -2.26 | -1.00 | -1.31 | -2.26 | -1.00 | -2.16 | -1.15 | -3.05 | 0.00 |
| C2 | -1.28 | -0.77 | -0.94 | -1.28 | -0.77 | -0.94 | -0.23 | 0.00 | -0.33 | 0.00 |
| O3 | -1.64 | 0.00 | -1.79 | -1.64 | 0.00 | -1.79 | 0.03 | 0.05 | 0.04 | 0.00 |
| O4 | -0.77 | -0.35 | 0.25 | -0.77 | -0.35 | 0.25 | 0.00 | -0.09 | 0.02 | 0.00 |
| N5 | -0.62 | 1.07 | 0.33 | -0.62 | 1.07 | 0.33 | -0.01 | 0.00 | 0.01 | 0.00 |
| C6 | 0.80 | 1.38 | 0.22 | 0.80 | 1.38 | 0.22 | 0.02 | -0.01 | 0.01 | 0.00 |
| S7 | 1.65 | 0.71 | -1.24 | 1.65 | 0.71 | -1.24 | 0.00 | -0.01 | -0.01 | 0.00 |
| C8 | 1.50 | 0.97 | 1.53 | 1.50 | 0.97 | 1.53 | -0.01 | 0.02 | 0.00 | 0.00 |
| O9 | 2.65 | 0.67 | 1.61 | 2.65 | 0.67 | 1.61 | 0.01 | -0.01 | 0.00 | 0.00 |
| O10 | 0.70 | 1.06 | 2.60 | 0.70 | 1.06 | 2.60 | 0.01 | -0.01 | 0.00 | 0.00 |
| H11 | -2.09 | -2.67 | -2.09 | -1.91 | -2.57 | -1.84 | 2.63 | 1.38 | 3.69 | 0.77 |
| H12 | -1.70 | -2.66 | -0.07 | -1.70 | -2.66 | -0.07 | -0.17 | -0.10 | -0.15 | 0.00 |
| H13 | -0.29 | -2.62 | -1.12 | -0.29 | -2.62 | -1.12 | -0.11 | -0.09 | -0.22 | 0.00 |
| H14 | -1.11 | 1.42 | -0.50 | -1.11 | 1.42 | -0.50 | 0.00 | -0.01 | -0.01 | 0.00 |
| H15 | 0.84 | 2.47 | 0.18 | 0.84 | 2.47 | 0.18 | 0.00 | 0.01 | 0.00 | 0.00 |
| H16 | 2.70 | 0.26 | -0.53 | 2.70 | 0.26 | -0.53 | 0.00 | 0.00 | 0.00 | 0.00 |
| H17 | -0.20 | 1.22 | 2.28 | -0.20 | 1.22 | 2.28 | -0.01 | 0.00 | 0.00 | 0.00 |

Sum of the work: 0.77 eV. Energy above the relaxed shape: 1.04 eV